## Bond strengths of 2-methylsulfonylthiophene (CS(=O)(=O)c1cccs1), computed (isolated molecules, 298.15 K, from a machine-learned potential, ±0.5 kcal/mol)

bond	radicals formed	bond dissociation enthalpy (kcal/mol)
C-H	CS(=O)(=O)c1cc[c]s1 + hydrogen atom ([H])	117.6
C-H	CS(=O)(=O)c1[c]ccs1 + hydrogen atom ([H])	117.3
C-H	CS(=O)(=O)c1c[c]cs1 + hydrogen atom ([H])	116.0
C-H	[CH2]S(=O)(=O)c1cccs1 + hydrogen atom ([H])	104.0
C-S	C[S](=O)=O + [c]1cccs1	86.3
C-S	methyl radical ([CH3]) + O=[S](=O)c1cccs1	72.6